Bond dissociation enthalpies (calculated, gas phase, 298.15 K, from a machine-learned potential, ±1.8 kJ/mol)

Cc1nc(Br)cs1

bond: radicals formed; bond dissociation enthalpy (kJ/mol)
C-H: Cc1nc(Br)[c]s1 + [H] (hydrogen atom); 501.2
C-C: [CH3] (methyl radical) + Brc1cs[c]n1; 441.9
C-H: [CH2]c1nc(Br)cs1 + [H] (hydrogen atom); 370.8
C-Br: Cc1n[c]cs1 + [Br] (bromine atom); 343.4

CSCNCSC

N-H: CSC[N]CSC + [H] (hydrogen atom); 401.9
C-H: [CH2]SCNCSC + [H] (hydrogen atom); 395.6
C-H: CS[CH]NCSC + [H] (hydrogen atom); 375.1
C-N: [CH2]SC + CSC[NH]; 320.9
C-S: [CH3] (methyl radical) + CSCNC[S]; 293.0
C-S: C[S] + [CH2]NCSC; 281.3

CC(O)CF

C-F: [CH2]C(C)O + [F] (fluorine atom); 478.5
O-H: CC([O])CF + [H] (hydrogen atom); 453.3
C-H: [CH2]C(O)CF + [H] (hydrogen atom); 430.3
C-H: CC(O)[CH]F + [H] (hydrogen atom); 425.3
C-O: C[CH]CF + [OH] (hydroxyl radical); 405.0
C-H: C[C](O)CF + [H] (hydrogen atom); 395.5
C-C: C[CH]O + [CH2]F; 375.1
C-C: [CH3] (methyl radical) + O[CH]CF; 367.1